Computed effects of one substituent (gas phase, 298.15 K, ±0.02 eV):

Bond dissociation enthalpy:

substituent	molecule	product	bond dissociation enthalpy (eV)
methylsulfonyl	CC(CCO)CS(C)(=O)=O	C[C](CCO)CS(C)(=O)=O + [H]	4.020
bromo	CC(CBr)CCO	C[C](CBr)CCO + [H]	4.030
aminomethyl	CC(CCN)CCO	C[C](CCN)CCO + [H]	4.083
carboxy	CC(CCO)CC(=O)O	C[C](CCO)CC(=O)O + [H]	4.096
tert-butyl	CC(CCO)CC(C)(C)C	C[C](CCO)CC(C)(C)C + [H]	4.128
dimethylamino	CC(CCO)CN(C)C	C[C](CCO)CN(C)C + [H]	4.133
fluoro	CC(CF)CCO	C[C](CF)CCO + [H]	4.135
isopropyl	CC(C)CC(C)CCO	C[C](CCO)CC(C)C + [H]	4.139
chloro	CC(CCl)CCO	C[C](CCl)CCO + [H]	4.141
benzyl	CC(CCO)CCc1ccccc1	C[C](CCO)CCc1ccccc1 + [H]	4.142
methoxy	COCC(C)CCO	COC[C](C)CCO + [H]	4.145
acetyl	CC(=O)CC(C)CCO	C[C](CCO)CC(C)=O + [H]	4.149
hydroxy	CC(CO)CCO	C[C](CO)CCO + [H]	4.151
mercapto	CC(CS)CCO	C[C](CS)CCO + [H]	4.151
ethyl	CCCC(C)CCO	CCC[C](C)CCO + [H]	4.153
amino	CC(CN)CCO	C[C](CN)CCO + [H]	4.153
trifluoromethyl	CC(CCO)CC(F)(F)F	C[C](CCO)CC(F)(F)F + [H]	4.155
methylthio	CSCC(C)CCO	CSC[C](C)CCO + [H]	4.158
methoxycarbonyl	COC(=O)CC(C)CCO	COC(=O)C[C](C)CCO + [H]	4.163
methyl	CCC(C)CCO	CC[C](C)CCO + [H]	4.167
acetoxy	CC(=O)OCC(C)CCO	C[C](CCO)COC(C)=O + [H]	4.174
cyclopropyl	CC(CCO)CC1CC1	C[C](CCO)CC1CC1 + [H]	4.178
nitro	CC(CCO)C[N+](=O)[O-]	C[C](CCO)C[N+](=O)[O-] + [H]	4.185
phenyl	CC(CCO)Cc1ccccc1	C[C](CCO)Cc1ccccc1 + [H]	4.191
H	CC(C)CCO	C[C](C)CCO + [H]	4.191
ethynyl	C#CCC(C)CCO	C#CC[C](C)CCO + [H]	4.211
carbamoyl	CC(CCO)CC(N)=O	C[C](CCO)CC(N)=O + [H]	4.222
cyano	CC(CC#N)CCO	C[C](CC#N)CCO + [H]	4.247
acetamido	CC(=O)NCC(C)CCO	C[C](CCO)CNC(C)=O + [H]	4.333

Deprotonation enthalpy:

substituent	molecule	product	deprotonation enthalpy (eV)
nitro	CS(=O)(=O)c1cccc(C(=O)NC[N+](=O)[O-])c1	CS(=O)(=O)c1cccc(C(=O)N[CH-][N+](=O)[O-])c1	14.608
formyl	CS(=O)(=O)c1cccc(C(=O)NCC=O)c1	CS(=O)(=O)c1cccc(C(=O)N[CH-]C=O)c1	14.785
acetyl	CC(=O)CNC(=O)c1cccc(S(C)(=O)=O)c1	CC(=O)[CH-]NC(=O)c1cccc(S(C)(=O)=O)c1	14.904
carboxy	CS(=O)(=O)c1cccc(C(=O)NCC(=O)O)c1	CS(=O)(=O)c1cccc(C(=O)N[CH-]C(=O)O)c1	15.063
methylsulfonyl	CS(=O)(=O)CNC(=O)c1cccc(S(C)(=O)=O)c1	CS(=O)(=O)[CH-]NC(=O)c1cccc(S(C)(=O)=O)c1	15.076
methoxycarbonyl	COC(=O)CNC(=O)c1cccc(S(C)(=O)=O)c1	COC(=O)[CH-]NC(=O)c1cccc(S(C)(=O)=O)c1	15.185
cyano	CS(=O)(=O)c1cccc(C(=O)NCC#N)c1	CS(=O)(=O)c1cccc(C(=O)N[CH-]C#N)c1	15.276
carbamoyl	CS(=O)(=O)c1cccc(C(=O)NCC(N)=O)c1	CS(=O)(=O)c1cccc(C(=O)N[CH-]C(N)=O)c1	15.292